# Enthalpies of isomers (computed, isolated molecules, 298.15 K)

## C11H11BrFN (±0.6 kcal/mol)

isomer: enthalpy above the lowest of these (kcal/mol)
C=C[C@H](N/C=C\Br)c1ccc(F)cc1: 29.2
C=C[C@H](Br)N/C=C\c1ccc(F)cc1: 23.1
N#CCCC[C@H](Br)c1ccc(F)cc1: 0.0

## C7H8F4S2 (±0.2 kcal/mol)

C=C[C@H]1C[C@](F)(C(F)(F)F)SCS1: 1.9
C=C[C@H]1C[C@@](F)(C(F)(F)F)SCS1: 0.0

## C15H24N4OS (±0.3 kcal/mol)

CC(C)(CC(=O)N[C@]12CCCC[C@@H]1CCC2)c1nnsn1: 0.9
CC(C)(CC(=O)N[C@]12CCCC[C@H]1CCC2)c1nnsn1: 0.0

## C9H14N8O3S (±0.9 kcal/mol)

NCc1cc([C@H](Nc2nnn[nH]2)S(N)(=O)=O)cc(O)c1N: 14.0
NS(=O)(=O)CN[C@H](NC(=O)Nc1cn[nH]c1)c1ccn[nH]1: 0.0